# Binding of pairs of molecules (computed, isolated molecules, best geometry found, against the relaxed molecules far apart, from a machine-learned potential, ±0.4 kJ/mol)

pair: binding energy (kJ/mol)
- CC(Cl)=C=O with N#Cc1ccccc1: 21
- CC(=S)Br with Clc1ccccc1: 21